## Reaction enthalpies from bond strengths (computed, isolated molecules, 298.15 K, bond dissociation enthalpies in kJ/mol, ±2 kJ/mol)

O=S(=O)(CBr)NCCO + S -> OCS + CNS(=O)(=O)CBr
Broken: C-C in O=S(=O)(CBr)NCCO 350, S-H in S 380
Formed: C-S in OCS 305, C-H in CNS(=O)(=O)CBr 401
ΔH = 730 - 706 = 24 kJ/mol

CN(C)C(C=O)CO + O -> OO + CC(C=O)N(C)C
Broken: O-C in CN(C)C(C=O)CO 398, O-H in O 496
Formed: O-O in OO 210, C-H in CC(C=O)N(C)C 426
ΔH = 894 - 636 = 258 kJ/mol

N#CCC=Cc1ccccc1 + S -> N#CCC=C(S)c1ccccc1 + [H][H]
Broken: C-H in N#CCC=Cc1ccccc1 439, S-H in S 380
Formed: C-S in N#CCC=C(S)c1ccccc1 335, H-H in [H][H] 435
ΔH = 819 - 770 = 49 kJ/mol

Fc1cc(Cl)ccn1 + BrBr -> Br + Fc1cc(Cl)c(Br)cn1
Broken: H-C in Fc1cc(Cl)ccn1 487, Br-Br in BrBr 192
Formed: H-Br in Br 365, C-Br in Fc1cc(Cl)c(Br)cn1 345
ΔH = 679 - 710 = -31 kJ/mol

C=CCC(CF)=NO + OO -> OCC(CF)=NO + C=CO
Broken: C-C in C=CCC(CF)=NO 365, O-O in OO 210
Formed: C-O in OCC(CF)=NO 335, C-O in C=CO 459
ΔH = 575 - 794 = -219 kJ/mol